# Heats of reaction (calculated, isolated molecules, 298.15 K, machine-learned potential, ±3 kJ/mol)

reaction: reaction enthalpy (kJ/mol), ΔG (kJ/mol), log10 K
COC(=O)c1cccc(N)c1S + ClCl ⇌ Nc1cccc(C(=O)OCCl)c1S + Cl: -111, -110, 19.2
COC(=O)c1cccc(N)c1S + O[N+](=O)[O-] ⇌ COC(=O)c1cc([N+](=O)[O-])cc(N)c1S + O: -128, -122, 21.4
CC(=CCCl)c1ccco1 + Br ⇌ CC(Br)(CCCl)c1ccco1: -57, -8, 1.5
CC(=CCCl)c1ccco1 + Cl ⇌ CC(c1ccco1)C(Cl)CCl: -48, 1, -0.1
O=C(O)Cc1cc(CF)[nH]n1 + O[N+](=O)[O-] ⇌ O=C(O)Cc1n[nH]c(CF)c1[N+](=O)[O-] + O: -130, -120, 21.0
O=C(O)Cc1cc(CF)[nH]n1 + ClCl ⇌ O=C(O)C(Cl)c1cc(CF)[nH]n1 + Cl: -100, -98, 17.1
C=C(COC=CN)N(C)C + [H][H] ⇌ C=C(COCCN)N(C)C: -99, -62, 10.9
C=C(COC=CN)N(C)C + [H][H] ⇌ CC(COC=CN)N(C)C: -102, -65, 11.4
CCc1ccnc(F)c1 + C ⇌ CC + Cc1ccnc(F)c1: 11, 5, -0.9
CCc1ccnc(F)c1 + ClCl ⇌ Fc1cc(CCCl)ccn1 + Cl: -116, -115, 20.1
CN(C)CSCCc1ccccc1 + OO ⇌ CN(C)CS(=O)CCc1ccccc1 + O: -206, -204, 35.7
CN(C)CSCCc1ccccc1 + ClCl ⇌ CN(CCl)CSCCc1ccccc1 + Cl: -144, -141, 24.8